Geometry (computed, gas phase, Å, at the energy minimum):

COC[C@@H](C#N)CC#N, C6H8N2O

Rotational constants (GHz): 1.763, 1.358, 0.845

17
COC[C@@H](C#N)CC#N
C 2.341 -0.090 -0.864
O 0.961 -0.334 -0.677
C 0.313 0.770 -0.106
C -1.166 0.431 0.020
C -1.788 0.309 -1.303
N -2.292 0.212 -2.338
C -1.391 -0.874 0.804
C -0.830 -0.771 2.149
N -0.371 -0.653 3.203
H 2.771 -0.991 -1.289
H 2.497 0.745 -1.552
H 2.829 0.133 0.087
H 0.436 1.663 -0.727
H 0.714 0.983 0.892
H -1.659 1.254 0.541
H -0.908 -1.697 0.282
H -2.455 -1.089 0.878

C=C/C=C(\Cc1ccccc1)C(=O)C1CC1, C15H16O

Rotational constants (GHz): 0.603, 0.403, 0.278

32
C=C/C=C(\Cc1ccccc1)C(=O)C1CC1
C -3.910 1.645 0.168
C -2.679 1.369 0.620
C -1.526 1.313 -0.259
C -0.255 1.040 0.101
C 0.189 0.730 1.506
C 0.463 -0.747 1.680
C -0.593 -1.638 1.874
C -0.355 -2.999 2.020
C 0.946 -3.489 1.966
C 2.003 -2.609 1.764
C 1.763 -1.246 1.621
C 0.843 1.069 -0.908
O 2.002 1.163 -0.534
C 0.534 0.990 -2.360
C 1.351 1.889 -3.267
C 1.626 0.429 -3.242
H -4.088 1.840 -0.881
H -4.759 1.681 0.834
H -2.538 1.176 1.675
H -1.737 1.532 -1.298
H 1.101 1.291 1.706
H -0.565 1.049 2.222
H -1.608 -1.263 1.911
H -1.184 -3.676 2.177
H 1.133 -4.547 2.079
H 3.017 -2.983 1.719
H 2.583 -0.562 1.451
H -0.481 0.779 -2.654
H 0.846 2.310 -4.122
H 2.058 2.530 -2.763
H 2.515 0.104 -2.725
H 1.307 -0.169 -4.081

C[S@@](=O)C/C(=N/O)C(C)(C)C, C7H15NO2S

Rotational constants (GHz): 1.374, 0.749, 0.605

26
C[S@@](=O)C/C(=N/O)C(C)(C)C
C -1.514 -2.122 1.824
S -2.336 -0.653 1.213
O -1.782 0.486 1.987
C -1.604 -0.636 -0.465
C -0.106 -0.512 -0.516
N 0.449 -1.670 -0.573
O 1.849 -1.635 -0.580
C 0.593 0.846 -0.488
C 1.404 0.972 0.809
C 1.505 0.995 -1.714
C -0.419 1.993 -0.527
H -1.786 -2.976 1.207
H -1.874 -2.257 2.841
H -0.439 -1.966 1.814
H -2.105 0.184 -0.971
H -1.919 -1.578 -0.912
H 2.067 -2.567 -0.645
H 0.741 0.916 1.672
H 2.161 0.196 0.883
H 1.902 1.943 0.821
H 0.932 0.879 -2.636
H 1.931 1.999 -1.710
H 2.314 0.274 -1.716
H -0.986 2.000 -1.460
H 0.129 2.934 -0.473
H -1.106 1.953 0.316